Calculated enthalpies of isomers (isolated molecules, 298.15 K)

C9H12OS (±0.02 eV)

isomer: enthalpy above the lowest of these (eV)
- C#CC/C=C/CO[C@H](S)C=C: 3.587
- C#CC[C@H](C=C)S/C=C\CO: 3.315
- C#CCCC(=S)OCC(=C)C: 2.750
- C[S@](=O)C1=C[C@@H]2C=CC[C@H]1C2: 1.912
- C#C[C@H]1CCC(=O)[C@H](SC)C1: 1.714
- CS/C=C/C=C/C=C/C(C)=O: 1.445
- CC(C)c1ccc([C@H]2CO2)s1: 1.393
- C=C(C)c1ccc(COC)s1: 1.204
- Cc1ccc(C[S@](C)=O)cc1: 0.608
- CCc1cccc(OCS)c1: 0.444
- CSc1cccc(CCO)c1: 0.220
- Cc1ccc([C@H](O)CS)cc1: 0.000

C6H10OS (±0.008 eV)

- CSC/C=C\C(C)=O: 0.069
- CSC/C=C/C(C)=O: 0.000

C13H12N2O (±0.011 eV)

- OCc1ccccc1/C=N\c1ccccn1: 0.229
- OCc1ccccc1/C=N/c1ccccn1: 0.000

C12H14N2O5S (±0.04 eV)

- C=Cc1c(C(=O)C=O)nnc(CS(C)(=O)=O)c1CCO: 1.322
- COC(=O)[C@]1(NS(=O)(=O)c2ccccn2)CC[C@@H]1C=O: 0.000

C13H18O (±0.01 eV)

- CO[C@H]1CCC[C@@H]1Cc1ccccc1: 0.008
- CO[C@H]1CCC[C@H]1Cc1ccccc1: 0.000

C7H16N2O2S3 (±0.01 eV)

- NC[C@H]1CCS[C@](S)(CS(N)(=O)=O)C1: 0.138
- NC[C@H]1CCS[C@@](S)(CS(N)(=O)=O)C1: 0.000

C7H10FNO (±0.02 eV)

- C=C[C@H](N/C=C\F)C(C)=O: 1.038
- C=C(C)/C=N/C(=O)CCF: 0.258
- C=C(/C=C\NC(C)=O)CF: 0.000

C15H27N3O5S (±0.015 eV)

- CO[C@](C)(C[N+](=O)[O-])O[C@]1(S/C=C/[C@H]2CCCN2)CCOCNC1: 0.071
- CO[C@](C)(C[N+](=O)[O-])O[C@]1(S/C=C/[C@@H]2CCCN2)CCOCNC1: 0.065
- CO[C@](C)(C[N+](=O)[O-])O[C@@]1(S/C=C/[C@H]2CCCN2)CCOCNC1: 0.042
- CO[C@](C)(C[N+](=O)[O-])O[C@]1(S/C=C\[C@@H]2CCCN2)CCOCNC1: 0.000